Deprotonation enthalpy by substituent, calculated (isolated molecules, 298.15 K, ±1.8 kJ/mol):

substituent      molecule             product                 deprotonation enthalpy (kJ/mol)
nitro            NC(CO)C[N+](=O)[O-]  NC(C[O-])C[N+](=O)[O-]  1501.2
trifluoromethyl  NC(CO)CC(F)(F)F      NC(C[O-])CC(F)(F)F      1526.0
4-fluorophenyl   NC(CO)Cc1ccc(F)cc1   NC(C[O-])Cc1ccc(F)cc1   1526.4
acetamido        CC(=O)NCC(N)CO       CC(=O)NCC(N)C[O-]       1526.4
chloro           NC(CO)CCl            NC(C[O-])CCl            1529.2
methoxy          COCC(N)CO            COCC(N)C[O-]            1554.9
ethyl            CCCC(N)CO            CCCC(N)C[O-]            1558.9
H                CC(N)CO              CC(N)C[O-]              1560.7